## Calculated conformers (isolated molecules, atoms numbered as in the SMILES, hydrogens last, ±0.1 kcal/mol)

### O=C(OCOC(F)(F)F)[C@]12CCCC[C@@H]1CCC2

conformer,shape,ΔE (kcal/mol)
1,O1-C2-O3-C4 -2°; C2-O3-C4-O5 -180°; O3-C4-O5-C6 87°; C4-O5-C6-F7 -58°; O1-C2-C10-C11 132°; C2 on C10 axial; C18 on C10 equatorial; C16 on C15 equatorial,0.00
2,O1-C2-O3-C4 2°; C2-O3-C4-O5 179°; O3-C4-O5-C6 -90°; C4-O5-C6-F7 -66°; O1-C2-C10-C11 133°; C2 on C10 axial; C18 on C10 equatorial; C16 on C15 equatorial,0.09
3,O1-C2-O3-C4 -6°; C2-O3-C4-O5 -82°; O3-C4-O5-C6 159°; C4-O5-C6-F7 -62°; O1-C2-C10-C11 134°; C2 on C10 axial; C18 on C10 equatorial; C16 on C15 equatorial,0.11
4,O1-C2-O3-C4 -5°; C2-O3-C4-O5 -108°; O3-C4-O5-C6 87°; C4-O5-C6-F7 56°; O1-C2-C10-C11 -28°; C2 on C10 axial; C18 on C10 equatorial; C16 on C15 equatorial,0.30
5,O1-C2-O3-C4 -3°; C2-O3-C4-O5 -80°; O3-C4-O5-C6 -82°; C4-O5-C6-F7 -58°; O1-C2-C10-C11 -168°; C2 on C10 axial; C18 on C10 equatorial; C16 on C15 equatorial,0.76

### CC(=O)C[C@H](Br)CCc1ccc(C(F)(F)F)cc1

conformer,shape,ΔE (kcal/mol)
1,C1-C2-C4-C5 -174°; C2-C4-C5-Br6 -167°; C4-C5-C7-C8 -175°; C5-C7-C8-C9 54°; C7-C8-C9-C10 60°,0.00
2,C1-C2-C4-C5 146°; C2-C4-C5-Br6 -68°; C4-C5-C7-C8 -177°; C5-C7-C8-C9 60°; C7-C8-C9-C10 79°,0.43
3,C1-C2-C4-C5 -175°; C2-C4-C5-Br6 -166°; C4-C5-C7-C8 -172°; C5-C7-C8-C9 179°; C7-C8-C9-C10 95°,0.53
4,C1-C2-C4-C5 56°; C2-C4-C5-Br6 -174°; C4-C5-C7-C8 -172°; C5-C7-C8-C9 59°; C7-C8-C9-C10 -103°,0.79
5,C1-C2-C4-C5 138°; C2-C4-C5-Br6 -68°; C4-C5-C7-C8 -176°; C5-C7-C8-C9 176°; C7-C8-C9-C10 -89°,1.15